Calculated acidities (isolated molecules, 298.15 K, ±0.02 eV)

CNc1ccccc1F:

| ion formed | atom | deprotonation enthalpy (eV) |
| --- | --- | --- |
| C[N-]c1ccccc1F | N | 15.772 |

CNc1ccccc1NCc1onnc1OC(=O)C1(O)CS1:

| ion formed | atom | deprotonation enthalpy (eV) |
| --- | --- | --- |
| CNc1ccccc1[N-]Cc1onnc1OC(=O)C1(O)CS1 | N | 14.782 |

CNc1cccnc1:

| ion formed | atom | deprotonation enthalpy (eV) |
| --- | --- | --- |
| C[N-]c1cccnc1 | N | 15.611 |